# Deprotonation enthalpies, computed (isolated molecules, 298.15 K, machine-learned potential, ±0.5 kcal/mol)

## CC(=O)C(C)CCC=O

ion formed	atom	deprotonation enthalpy (kcal/mol)
CC(=O)C(C)C[CH-]C=O	C	355.5
CC(=O)[C-](C)CCC=O	C	361.0
[CH2-]C(=O)C(C)CCC=O	C	361.0

## CC(=O)c1csc(S(C)(=O)=O)n1

ion formed	atom	deprotonation enthalpy (kcal/mol)
[CH2-]S(=O)(=O)c1nc(C(C)=O)cs1	C	350.8
[CH2-]C(=O)c1csc(S(C)(=O)=O)n1	C	351.9

## COc1ccc(C(C)=O)cc1

ion formed	atom	deprotonation enthalpy (kcal/mol)
[CH2-]C(=O)c1ccc(OC)cc1	C	364.6

## C=CCOCC=CCCO

ion formed	atom	deprotonation enthalpy (kcal/mol)
C=CCOCC=CCC[O-]	O	366.1

## COC(=O)C1CC(NC(C)=O)CO1

ion formed	atom	deprotonation enthalpy (kcal/mol)
COC(=O)C1CC([N-]C(C)=O)CO1	N	353.9
COC(=O)[C-]1CC(NC(C)=O)CO1	C	370.8
[CH2-]C(=O)NC1COC(C(=O)OC)C1	C	372.8

## CC1CCC(S)C1

ion formed	atom	deprotonation enthalpy (kcal/mol)
CC1CCC([S-])C1	S	352.8

## C=CC(C#N)OC=Cc1ccco1

ion formed	atom	deprotonation enthalpy (kcal/mol)
C=C[C-](C#N)OC=Cc1ccco1	C	346.5

## COc1cccc(C(=O)CC#N)c1

ion formed	atom	deprotonation enthalpy (kcal/mol)
COc1cccc(C(=O)[CH-]C#N)c1	C	333.8